**Geometry (computed, isolated molecules, Å, at the energy minimum)**

21
C5H7N7O2
C 0.9547 -4.4765 -0.9672
H 2.3759 1.2735 -0.3611
N 1.0767 2.2815 0.8124
N 0.1083 -3.4286 -1.0939
N -1.0536 -3.5058 -1.7862
C -1.1461 1.9255 1.6941
C -1.0255 -0.1494 -0.6041
H -0.7396 1.4052 2.5610
C -0.2138 1.7900 0.5186
N 1.9330 2.1838 -0.3181
H 1.4562 1.8143 1.6282
H -1.2711 2.9772 1.9387
H 2.6484 2.8893 -0.2267
N -1.5867 -2.3400 -1.6857
N 1.6708 -5.3781 -0.8630
N 0.3352 -2.2344 -0.5466
H -2.1157 1.5002 1.4498
O -0.0882 0.3489 0.1870
O -1.9934 0.4225 -1.0267
C -0.7396 -1.5759 -0.9333
H -0.5860 2.2767 -0.3772
SMILES: C[C@@H](NN)OC(=O)c1nnn(C#N)n1